A relaxed molecule: calculated positions (Å); atoms in no particular order

Positions:
H1 1.368 1.294 -1.822
H2 -0.732 -0.158 2.468
H3 0.502 3.573 -1.919
H4 -1.334 -1.812 2.640
H5 1.343 -2.346 -1.031
C6 0.569 1.602 -1.160
H7 -0.687 3.189 -0.556
O8 0.246 -2.698 1.028
C9 0.426 -0.652 -0.120
C10 -1.146 -1.011 1.930
Cl11 3.106 -0.913 -0.456
C12 -0.120 -1.547 0.924
C13 -2.404 -0.610 1.307
N14 -3.392 -0.287 0.801
C15 0.104 2.857 -1.215
H16 1.372 -0.880 -2.038
C17 0.046 0.640 -0.214
H18 -0.710 1.024 0.462
C19 1.442 -1.267 -1.028

Bonds of each atom but hydrogen, with their lengths:
C6: H1 1.082, C15 1.340, C17 1.447
O8: C12 1.212
C9: C12 1.480, C17 1.350, C19 1.495
C10: H2 1.090, H4 1.087, C12 1.534, C13 1.460
Cl11: C19 1.795
C12: O8 1.212, C9 1.480, C10 1.534
C13: C10 1.460, N14 1.156
N14: C13 1.156
C15: H3 1.080, C6 1.340, H7 1.082
C17: C6 1.447, C9 1.350, H18 1.084
C19: H5 1.084, C9 1.495, Cl11 1.795, H16 1.084

Double bonds: C6=C15, O8=C12, C9=C17
Triple bond: C13#N14

C17=C9 Z: C6 and C19 on the same side

SMILES: C=C/C=C(\CCl)C(=O)CC#N

Atoms in the order of the SMILES: C15, C6, C17, C9, C19, Cl11, C12, O8, C10, C13, N14